**Calculated conformers (gas phase, atoms numbered as in the SMILES, hydrogens last, from a machine-learned potential, ±0.4 kJ/mol)**

CS(=O)(=O)[C@H]1CCOC1=O

conformer	shape	energy above the lowest (kJ/mol)
1	C1-S2-C5-C6 -176°	0.00
2	C1-S2-C5-C6 -179°	4.97
3	C1-S2-C5-C6 -83°	16.84
4	C1-S2-C5-C6 73°	21.43
5	C1-S2-C5-C6 58°	27.39

CCO[C@H]1CC[C@H](N)[C@H]2C[C@@H](Cc3ccccc3)CC[C@H]21

conformer	shape	energy above the lowest (kJ/mol)
1	C1-C2-O3-C4 85°; C2-O3-C4-C5 87°; C6-C7-N8-H33 177°; C10-C11-C12-C13 -61°; C11-C12-C13-C14 107°; O3 on C4 axial; N8 on C7 axial; C10 on C9 axial; C20 on C21 equatorial; C7 on C9 equatorial; C12 on C11 equatorial; C4 on C21 axial	0.00
2	C1-C2-O3-C4 174°; C2-O3-C4-C5 76°; C6-C7-N8-H33 -67°; C10-C11-C12-C13 -60°; C11-C12-C13-C14 103°; O3 on C4 axial; N8 on C7 axial; C10 on C9 axial; C20 on C21 equatorial; C7 on C9 equatorial; C12 on C11 equatorial; C4 on C21 axial	0.91
3	C1-C2-O3-C4 -73°; C2-O3-C4-C5 113°; C6-C7-N8-H33 176°; C10-C11-C12-C13 -173°; C11-C12-C13-C14 75°; O3 on C4 axial; N8 on C7 axial; C10 on C9 axial; C20 on C21 equatorial; C7 on C9 equatorial; C12 on C11 equatorial; C4 on C21 axial	3.37
4	C1-C2-O3-C4 -171°; C2-O3-C4-C5 170°; C6-C7-N8-H33 58°; C10-C11-C12-C13 -177°; C11-C12-C13-C14 -104°	14.34
5	C1-C2-O3-C4 178°; C2-O3-C4-C5 78°; C6-C7-N8-H33 59°; C10-C11-C12-C13 -63°; C11-C12-C13-C14 -73°	15.16

CCO[C@H]1CC[C@H](N)[C@@H]2C[C@H](Cc3ccccc3)CC[C@@H]21

conformer	shape	energy above the lowest (kJ/mol)
1	C1-C2-O3-C4 -179°; C2-O3-C4-C5 82°; C6-C7-N8-H33 176°; C10-C11-C12-C13 172°; C11-C12-C13-C14 101°; O3 on C4 equatorial; N8 on C7 equatorial; C10 on C9 axial; C20 on C21 equatorial; C7 on C9 equatorial; C12 on C11 equatorial; C4 on C21 axial	0.00
2	C1-C2-O3-C4 178°; C2-O3-C4-C5 82°; C6-C7-N8-H33 64°; C10-C11-C12-C13 -63°; C11-C12-C13-C14 -89°; O3 on C4 equatorial; N8 on C7 equatorial; C10 on C9 axial; C20 on C21 equatorial; C7 on C9 equatorial; C12 on C11 equatorial; C4 on C21 axial	0.34
3	C1-C2-O3-C4 178°; C2-O3-C4-C5 -66°; C6-C7-N8-H33 -62°; C10-C11-C12-C13 60°; C11-C12-C13-C14 73°; O3 on C4 equatorial; N8 on C7 equatorial; C10 on C9 axial; C20 on C21 equatorial; C7 on C9 equatorial; C12 on C11 equatorial; C4 on C21 axial	6.69
4	C1-C2-O3-C4 -113°; C2-O3-C4-C5 72°; C6-C7-N8-H33 63°; C10-C11-C12-C13 -61°; C11-C12-C13-C14 -88°; O3 on C4 equatorial; N8 on C7 equatorial; C10 on C9 axial; C20 on C21 equatorial; C7 on C9 equatorial; C12 on C11 equatorial; C4 on C21 axial	7.50
5	C1-C2-O3-C4 174°; C2-O3-C4-C5 75°; C6-C7-N8-H33 60°; C10-C11-C12-C13 172°; C11-C12-C13-C14 -73°	24.62

C=CCOC(=S)CC=O

conformer	shape	energy above the lowest (kJ/mol)
1	C1-C2-C3-O4 -123°; C2-C3-O4-C5 -177°; C3-O4-C5-S6 -1°; O4-C5-C7-C8 111°; C5-C7-C8-O9 -135°	0.00
2	C1-C2-C3-O4 -124°; C2-C3-O4-C5 -177°; C3-O4-C5-S6 -3°; O4-C5-C7-C8 -77°; C5-C7-C8-O9 1°	0.81
3	C1-C2-C3-O4 123°; C2-C3-O4-C5 -178°; C3-O4-C5-S6 0°; O4-C5-C7-C8 -65°; C5-C7-C8-O9 -137°	1.34
4	C1-C2-C3-O4 4°; C2-C3-O4-C5 -91°; C3-O4-C5-S6 2°; O4-C5-C7-C8 -81°; C5-C7-C8-O9 3°	1.81
5	C1-C2-C3-O4 2°; C2-C3-O4-C5 180°; C3-O4-C5-S6 -3°; O4-C5-C7-C8 -78°; C5-C7-C8-O9 1°	2.61

COC(=O)[C@H]1CCC[C@H](S(N)(=O)=O)[C@H](CC(N)=O)C1

conformer	shape	energy above the lowest (kJ/mol)
1	C1-O2-C3-O4 0°; O2-C3-C5-C6 35°; C8-C9-S10-N11 175°; C9-S10-N11-H31 65°; C9-C14-C15-C16 88°; hydrogen bond N11-H···O18 1.92 Å	0.00
2	C1-O2-C3-O4 0°; O2-C3-C5-C6 -172°; C8-C9-S10-N11 173°; C9-S10-N11-H31 64°; C9-C14-C15-C16 89°; hydrogen bond N11-H···O18 1.92 Å	0.66
3	C1-O2-C3-O4 0°; O2-C3-C5-C6 -174°; C8-C9-S10-N11 62°; C9-S10-N11-H31 -128°; C9-C14-C15-C16 -66°; hydrogen bond N17-H···O13 2.01 Å	4.77
4	C1-O2-C3-O4 0°; O2-C3-C5-C6 50°; C8-C9-S10-N11 66°; C9-S10-N11-H31 -131°; C9-C14-C15-C16 -65°; hydrogen bond N17-H···O13 2.04 Å	7.60
5	C1-O2-C3-O4 0°; O2-C3-C5-C6 95°; C8-C9-S10-N11 66°; C9-S10-N11-H31 -121°; C9-C14-C15-C16 173°	17.57

COC(=O)[C@H]1CCC[C@H](S(N)(=O)=O)[C@@H](CC(N)=O)C1

conformer	shape	energy above the lowest (kJ/mol)
1	C1-O2-C3-O4 -1°; O2-C3-C5-C6 149°; C8-C9-S10-N11 -76°; C9-S10-N11-H31 144°; C9-C14-C15-C16 -91°; hydrogen bond N11-H···O18 1.98 Å	0.00
2	C1-O2-C3-O4 1°; O2-C3-C5-C6 91°; C8-C9-S10-N11 66°; C9-S10-N11-H31 113°; C9-C14-C15-C16 -148°; hydrogen bond N17-H···O12 2.26 Å	4.91
3	C1-O2-C3-O4 1°; O2-C3-C5-C6 -79°; C8-C9-S10-N11 65°; C9-S10-N11-H31 114°; C9-C14-C15-C16 -149°; hydrogen bond N17-H···O13 2.27 Å	7.47
4	C1-O2-C3-O4 1°; O2-C3-C5-C6 -68°; C8-C9-S10-N11 -75°; C9-S10-N11-H31 116°; C9-C14-C15-C16 56°; hydrogen bond N17-H···O12 2.17 Å	9.20
5	C1-O2-C3-O4 0°; O2-C3-C5-C6 76°; C8-C9-S10-N11 59°; C9-S10-N11-H31 120°; C9-C14-C15-C16 -163°	9.83